Computed conformers (isolated molecules, atoms numbered as in the SMILES, hydrogens last, from a machine-learned potential, ±0.4 kJ/mol)

CC(=O)[C@@H]1CCC[C@@H](F)C1:

conformer	shape	relative energy (kJ/mol)
1	C1-C2-C4-C5 -85°; C2 on C4 equatorial; F9 on C8 axial	0.00
2	C1-C2-C4-C5 174°; C2 on C4 axial; F9 on C8 equatorial	5.15
3	C1-C2-C4-C5 -77°; C2 on C4 axial; F9 on C8 equatorial	5.94
4	C1-C2-C4-C5 41°; C2 on C4 equatorial; F9 on C8 axial	7.55
5	C1-C2-C4-C5 -71°	24.60

CC(=O)Oc1csc(Cc2ccccc2)n1:

conformer	shape	relative energy (kJ/mol)
1	C1-C2-O4-C5 178°; C2-O4-C5-C6 -1°; S7-C8-C9-C10 -85°; C8-C9-C10-C11 114°	0.00
2	C1-C2-O4-C5 180°; C2-O4-C5-C6 -5°; S7-C8-C9-C10 -91°; C8-C9-C10-C11 119°	0.09
3	C1-C2-O4-C5 -178°; C2-O4-C5-C6 -1°; S7-C8-C9-C10 94°; C8-C9-C10-C11 64°	0.16
4	C1-C2-O4-C5 -180°; C2-O4-C5-C6 -1°; S7-C8-C9-C10 73°; C8-C9-C10-C11 61°	0.17

O[C@@H]1C[C@H](C(F)(F)F)CO1:

conformer	shape	relative energy (kJ/mol)
1	H11-O1-C2-C3 175°; C3-C4-C5-F6 -176°	0.00
2	H11-O1-C2-C3 65°; C3-C4-C5-F6 -60°	8.59
3	H11-O1-C2-C3 63°; C3-C4-C5-F6 -56°	12.43

C=C[C@@H]1C[C@H](F)C(=O)O1:

conformer	shape	relative energy (kJ/mol)
1	C1-C2-C3-C4 -117°	0.00
2	C1-C2-C3-C4 115°	1.31
3	C1-C2-C3-C4 -122°	2.42
4	C1-C2-C3-C4 117°	3.63

CC(=O)OC[C@@H](CN)c1ccc(F)cc1:

conformer	shape	relative energy (kJ/mol)
1	C1-C2-O4-C5 -178°; C2-O4-C5-C6 101°; O4-C5-C6-C7 -66°; C5-C6-C7-N8 -62°; C6-C7-N8-H24 82°; hydrogen bond N8-H···O3 2.17 Å	0.00
2	C1-C2-O4-C5 -179°; C2-O4-C5-C6 82°; O4-C5-C6-C7 61°; C5-C6-C7-N8 -174°; C6-C7-N8-H24 177°	1.75
3	C1-C2-O4-C5 177°; C2-O4-C5-C6 -77°; O4-C5-C6-C7 -175°; C5-C6-C7-N8 64°; C6-C7-N8-H24 73°	1.76
4	C1-C2-O4-C5 180°; C2-O4-C5-C6 -179°; O4-C5-C6-C7 66°; C5-C6-C7-N8 64°; C6-C7-N8-H24 74°	2.79
5	C1-C2-O4-C5 -178°; C2-O4-C5-C6 122°; O4-C5-C6-C7 174°; C5-C6-C7-N8 64°; C6-C7-N8-H24 70°	3.23

CSc1coc2c(C)ccnc12:

conformer	shape	relative energy (kJ/mol)
1	C1-S2-C3-C4 132°	0.00
2	C1-S2-C3-C4 -130°	1.68
3	C1-S2-C3-C4 0°	4.29